## Conformers of COC(=O)/C(O)=C/C(=O)CN(C)C, computed (isolated molecules, atoms numbered as in the SMILES, hydrogens last, ±0.1 kcal/mol)

conformer: shape | energy above the lowest (kcal/mol)
- 1: C1-O2-C3-O4 0°; O2-C3-C5-O6 -3°; C3-C5-O6-H17 -180°; C5-C7-C8-O9 -1°; C7-C8-C10-N11 -31°; hydrogen bond O6-H···O9 1.67 Å | 0.00
- 2: C1-O2-C3-O4 0°; O2-C3-C5-O6 177°; C3-C5-O6-H17 -180°; C5-C7-C8-O9 -1°; C7-C8-C10-N11 -32°; hydrogen bond O6-H···O9 1.68 Å | 0.63
- 3: C1-O2-C3-O4 0°; O2-C3-C5-O6 1°; C3-C5-O6-H17 -180°; C5-C7-C8-O9 0°; C7-C8-C10-N11 180°; hydrogen bond O6-H···O9 1.69 Å | 1.44
- 4: C1-O2-C3-O4 0°; O2-C3-C5-O6 -1°; C3-C5-O6-H17 -180°; C5-C7-C8-O9 1°; C7-C8-C10-N11 179°; hydrogen bond O6-H···O9 1.69 Å | 1.54